**Calculated tautomeric equilibria (isolated molecules, 298.15 K, machine-learned potential, ±2 kJ/mol)**

| tautomer A | tautomer B | ΔH (A to B) (kJ/mol) | ΔG (A to B) (kJ/mol) | B at equilibrium (%) |
| --- | --- | --- | --- | --- |
| CC(=O)Oc1ncc(Cl)cn1 | C=C(O)Oc1ncc(Cl)cn1 | 91.1 | 96.1 | <1 |
| CC(=O)C1CC(C2CC2)CCC1=O | C=C(O)C1CC(C2CC2)CCC1=O | 45.8 | 49.5 | <1 |
| CC(=O)C1CC(C2CC2)CCC1=O | C=C(O)C1=C(O)CCC(C2CC2)C1 | 62.1 | 66.2 | <1 |
| CC(=O)C1CC(C2CC2)CCC1=O | C=C(O)C1CC(C2CC2)CC=C1O | 92.1 | 95.6 | <1 |
| CC(=O)C1CC(C2CC2)CCC1=O | CC(=O)C1CC(C2CC2)CC=C1O | 38.6 | 41.2 | <1 |
| NC(=O)c1ccc(C(=O)O)nc1 | N=C(O)c1ccc(C(=O)O)nc1 | 48.3 | 49.6 | <1 |